Heats of reaction, computed (gas phase, 298.15 K, ±0.8 kcal/mol)

| reaction | type | heat of reaction (kcal/mol) | Gibbs energy of reaction (kcal/mol) |
| --- | --- | --- | --- |
| CC(=O)CNC(=O)OCC(C)C + CN ⇌ CN=C(C)CNC(=O)OCC(C)C + O | imine formation with methylamine | -1.5 | -0.1 |